Electron affinities of radicals, calculated (isolated molecules, 298.15 K, ±0.4 kcal/mol)

radical: anion; electron affinity (kcal/mol)
[O]c1coc(Cl)n1: [O-]c1coc(Cl)n1; 55.2